## Computed electron affinities of radicals (isolated molecules, 298.15 K, machine-learned potential, ±0.5 kcal/mol)

| radical | anion | electron affinity (kcal/mol) |
| --- | --- | --- |
| C#CCCOC(=N)CNC([CH2])=O | C#CCCOC(=N)CNC([CH2-])=O | 44.3 |
| C#CCC(=N)OCC[O] | C#CCC(=N)OCC[O-] | 53.9 |
| [C]#CCCOC(=N)CC#CC | [C-]#CCCOC(=N)CC#CC | 69.2 |
| [C]#CCCOC(=N)CC(=C)C | [C-]#CCCOC(=N)CC(=C)C | 70.7 |
| [C]#CCCOC(=N)Cc1ccco1 | [C-]#CCCOC(=N)Cc1ccco1 | 71.2 |
| [C]#CCCOC(C)=N | [C-]#CCCOC(C)=N | 71.2 |
| C#CCCOC(=N)C[N]C(C)=O | C#CCCOC(=N)C[N-]C(C)=O | 74.7 |
| [C]#CCCC(=N)OCN | [C-]#CCCC(=N)OCN | 75.1 |
| [C]#CCC(=N)OCCO | [C-]#CCC(=N)OCCO | 80.7 |
| [C]#CCC(=N)OC[N+](=O)[O-] | [C-]#CCC(=N)OC[N+](=O)[O-] | 82.3 |
| [C]#CCCOC(=N)CNC(C)=O | [C-]#CCCOC(=N)CNC(C)=O | 84.4 |